Bond dissociation enthalpy by substituent, computed (gas phase, 298.15 K, machine-learned potential, ±0.6 kcal/mol):

substituent,molecule,product,bond dissociation enthalpy (kcal/mol)
acetamido,COC(=O)C(C#N)CNC(C)=O,COC(=O)[CH]C#N + [CH2]NC(C)=O,75.7
ethynyl,C#CCC(C#N)C(=O)OC,C#C[CH2] + COC(=O)[CH]C#N,67.4
hydroxymethyl,COC(=O)C(C#N)CCO,COC(=O)[CH]C#N + [CH2]CO,81.2
H,COC(=O)C(C)C#N,COC(=O)[CH]C#N + [CH3],80.2
2-furyl,COC(=O)C(C#N)Cc1ccco1,COC(=O)[CH]C#N + [CH2]c1ccco1,64.7
4-fluorophenyl,COC(=O)C(C#N)Cc1ccc(F)cc1,COC(=O)[CH]C#N + [CH2]c1ccc(F)cc1,68.7
methoxy,COCC(C#N)C(=O)OC,[CH2]OC + COC(=O)[CH]C#N,76.4

substituent,molecule,product,bond dissociation enthalpy (kcal/mol)
tert-butyl,CC(=O)OC(NC(=O)c1ccccc1)C(C)(C)C,CC(=O)OC(N[C]=O)C(C)(C)C + [c]1ccccc1,101.8
mercapto,CC(=O)OC(S)NC(=O)c1ccccc1,CC(=O)OC(S)N[C]=O + [c]1ccccc1,102.5
cyano,CC(=O)OC(C#N)NC(=O)c1ccccc1,CC(=O)OC(C#N)N[C]=O + [c]1ccccc1,103.6
methylsulfonyl,CC(=O)OC(NC(=O)c1ccccc1)S(C)(=O)=O,CC(=O)OC(N[C]=O)S(C)(=O)=O + [c]1ccccc1,103.4
H,CC(=O)OCNC(=O)c1ccccc1,CC(=O)OCN[C]=O + [c]1ccccc1,101.9
formyl,CC(=O)OC(C=O)NC(=O)c1ccccc1,CC(=O)OC(C=O)N[C]=O + [c]1ccccc1,103.2
isopropyl,CC(=O)OC(NC(=O)c1ccccc1)C(C)C,CC(=O)OC(N[C]=O)C(C)C + [c]1ccccc1,101.8
carboxy,CC(=O)OC(NC(=O)c1ccccc1)C(=O)O,CC(=O)OC(N[C]=O)C(=O)O + [c]1ccccc1,103.6
acetoxy,CC(=O)OC(NC(=O)c1ccccc1)OC(C)=O,CC(=O)OC(N[C]=O)OC(C)=O + [c]1ccccc1,102.7
dimethylamino,CC(=O)OC(NC(=O)c1ccccc1)N(C)C,CC(=O)OC(N[C]=O)N(C)C + [c]1ccccc1,101.7
hydroxymethyl,CC(=O)OC(CO)NC(=O)c1ccccc1,CC(=O)OC(CO)N[C]=O + [c]1ccccc1,102.4
vinyl,C=CC(NC(=O)c1ccccc1)OC(C)=O,C=CC(N[C]=O)OC(C)=O + [c]1ccccc1,102.1
methoxy,COC(NC(=O)c1ccccc1)OC(C)=O,COC(N[C]=O)OC(C)=O + [c]1ccccc1,102.0
fluoro,CC(=O)OC(F)NC(=O)c1ccccc1,CC(=O)OC(F)N[C]=O + [c]1ccccc1,102.8
methoxycarbonyl,COC(=O)C(NC(=O)c1ccccc1)OC(C)=O,COC(=O)C(N[C]=O)OC(C)=O + [c]1ccccc1,102.2
methyl,CC(=O)OC(C)NC(=O)c1ccccc1,CC(=O)OC(C)N[C]=O + [c]1ccccc1,102.0
acetyl,CC(=O)OC(NC(=O)c1ccccc1)C(C)=O,CC(=O)OC(N[C]=O)C(C)=O + [c]1ccccc1,102.8
nitro,CC(=O)OC(NC(=O)c1ccccc1)[N+](=O)[O-],CC(=O)OC(N[C]=O)[N+](=O)[O-] + [c]1ccccc1,104.1
bromo,CC(=O)OC(Br)NC(=O)c1ccccc1,CC(=O)OC(Br)N[C]=O + [c]1ccccc1,103.3
carbamoyl,CC(=O)OC(NC(=O)c1ccccc1)C(N)=O,CC(=O)OC(N[C]=O)C(N)=O + [c]1ccccc1,103.0